## Bond strengths, calculated (isolated molecules, 298.15 K, ±0.5 kcal/mol)

### COC(=O)c1ccccc1C(C)(C)C

bond	radicals formed	bond dissociation enthalpy (kcal/mol)
C-H	COC(=O)c1c[c]ccc1C(C)(C)C + [H]	113.2
C-H	COC(=O)c1[c]cccc1C(C)(C)C + [H]	112.8
C-H	COC(=O)c1cc[c]cc1C(C)(C)C + [H]	112.5
C-H	COC(=O)c1ccc[c]c1C(C)(C)C + [H]	110.3
C-H	[CH2]C(C)(C)c1ccccc1C(=O)OC + [H]	100.5
C-H	[CH2]OC(=O)c1ccccc1C(C)(C)C + [H]	99.3
C-C	CO[C]=O + CC(C)(C)c1[c]cccc1	99.2
C-O	C[O] + CC(C)(C)c1ccccc1[C]=O	95.5
C-C	COC(=O)c1[c]cccc1 + C[C](C)C	92.0
C-O	[CH3] + CC(C)(C)c1ccccc1C([O])=O	85.7
C-C	COC(=O)c1ccccc1[C](C)C + [CH3]	74.2

### C#CCC1CCCCC1

bond	radicals formed	bond dissociation enthalpy (kcal/mol)
C-H	[C]#CCC1CCCCC1 + [H]	133.1
C-C	[C]#C + [CH2]C1CCCCC1	125.8
C-H	C#CCC1[CH]CCCC1 + [H]	99.3
C-H	C#CCC1CC[CH]CC1 + [H]	99.1
C-H	C#CCC1C[CH]CCC1 + [H]	99.0
C-H	C#CC[C]1CCCCC1 + [H]	98.4
C-H	C#C[CH]C1CCCCC1 + [H]	89.8
C-C	C#C[CH2] + [CH]1CCCCC1	78.7

### C=CCCNC(C)=O

bond	radicals formed	bond dissociation enthalpy (kcal/mol)
C-H	[CH]=CCCNC(C)=O + [H]	110.8
C-H	C=[C]CCNC(C)=O + [H]	107.6
N-H	C=CCC[N]C(C)=O + [H]	107.5
C-C	[CH]=C + [CH2]CNC(C)=O	101.6
C-H	[CH2]C(=O)NCCC=C + [H]	98.6
C-N	C=CCC[NH] + C[C]=O	96.9
C-N	[CH2]CC=C + CC([NH])=O	96.6
C-H	C=CC[CH]NC(C)=O + [H]	94.0
C-C	C=CCCN[C]=O + [CH3]	88.2
C-H	C=C[CH]CNC(C)=O + [H]	87.3
C-C	[CH2]C=C + [CH2]NC(C)=O	69.4

### CCOC(=O)c1cccc(C(C)(C)C)c1

bond	radicals formed	bond dissociation enthalpy (kcal/mol)
C-H	CCOC(=O)c1[c]ccc(C(C)(C)C)c1 + [H]	114.0
C-H	CCOC(=O)c1c[c]cc(C(C)(C)C)c1 + [H]	112.6
C-H	CCOC(=O)c1[c]c(C(C)(C)C)ccc1 + [H]	112.3
C-H	CCOC(=O)c1cc[c]c(C(C)(C)C)c1 + [H]	111.4
C-C	CCO[C]=O + CC(C)(C)c1c[c]ccc1	107.5
C-H	[CH2]COC(=O)c1cccc(C(C)(C)C)c1 + [H]	102.8
C-H	[CH2]C(C)(C)c1cccc(C(=O)OCC)c1 + [H]	102.5
C-O	CC[O] + CC(C)(C)c1cccc([C]=O)c1	100.5
C-C	CCOC(=O)c1c[c]ccc1 + C[C](C)C	98.9
C-H	C[CH]OC(=O)c1cccc(C(C)(C)C)c1 + [H]	97.5
C-C	[CH3] + [CH2]OC(=O)c1cccc(C(C)(C)C)c1	90.0
C-O	[CH2]C + CC(C)(C)c1cccc(C([O])=O)c1	89.3
C-C	CCOC(=O)c1cccc([C](C)C)c1 + [CH3]	76.3

### CC#CCC(=O)N(C)CC=O

bond	radicals formed	bond dissociation enthalpy (kcal/mol)
C-C	[CH3] + [C]#CCC(=O)N(C)CC=O	126.0
C-C	[C]#CC + [CH2]C(=O)N(C)CC=O	120.1
C-H	[CH2]N(CC=O)C(=O)CC#CC + [H]	93.9
C-N	CC#CC[C]=O + C[N]CC=O	92.1
C-N	CC#CCC(=O)[N]CC=O + [CH3]	91.1
C-H	[CH2]C#CCC(=O)N(C)CC=O + [H]	91.0
C-H	CC#CCC(=O)N(C)C[C]=O + [H]	89.4
C-H	CC#C[CH]C(=O)N(C)CC=O + [H]	86.7
C-N	CC#CCC(=O)[N]C + [CH2]C=O	82.5
C-H	CC#CCC(=O)N(C)[CH]C=O + [H]	82.2
C-C	[CH2]N(C)C(=O)CC#CC + [CH]=O	76.5
C-C	[CH2]C#CC + CN([C]=O)CC=O	74.3

### O=C(O)Cc1ccnc(O)c1

bond	radicals formed	bond dissociation enthalpy (kcal/mol)
C-O	O=C(O)Cc1c[c]ncc1 + [OH]	114.9
C-H	O=C(O)Cc1[c]cnc(O)c1 + [H]	114.9
C-H	O=C(O)Cc1[c]c(O)ncc1 + [H]	114.7
O-H	[O]C(=O)Cc1ccnc(O)c1 + [H]	109.4
C-H	O=C(O)Cc1c[c]nc(O)c1 + [H]	108.7
C-O	O=[C]Cc1ccnc(O)c1 + [OH]	108.7
C-C	[CH2]C(=O)O + Oc1c[c]ccn1	97.7
O-H	[O]c1cc(CC(=O)O)ccn1 + [H]	96.7
C-H	O=C(O)[CH]c1ccnc(O)c1 + [H]	85.9
C-C	O=[C]O + [CH2]c1ccnc(O)c1	80.1

### C#CC1CC(N)CCC1=O

bond	radicals formed	bond dissociation enthalpy (kcal/mol)
C-H	[C]#CC1CC(N)CCC1=O + [H]	133.3
C-C	[C]#C + NC1C[CH]C(=O)CC1	114.6
N-H	C#CC1CC([NH])CCC1=O + [H]	100.9
C-H	C#CC1[CH]C(N)CCC1=O + [H]	100.6
C-H	C#CC1CC(N)[CH]CC1=O + [H]	99.6
C-H	C#CC1CC(N)C[CH]C1=O + [H]	92.1
C-H	C#CC1C[C](N)CCC1=O + [H]	92.1
C-N	C#CC1C[CH]CCC1=O + [NH2]	86.8
C-H	C#C[C]1CC(N)CCC1=O + [H]	82.9

### COC(=O)COC(=O)NCO

bond	radicals formed	bond dissociation enthalpy (kcal/mol)
N-H	COC(=O)COC(=O)[N]CO + [H]	110.0
O-H	COC(=O)COC(=O)NC[O] + [H]	107.6
C-N	COC(=O)CO[C]=O + [NH]CO	104.4
C-O	COC(=O)C[O] + O=[C]NCO	102.5
C-O	C[O] + O=[C]COC(=O)NCO	100.4
C-H	[CH2]OC(=O)COC(=O)NCO + [H]	100.0
C-N	COC(=O)COC([NH])=O + [CH2]O	98.6
C-H	COC(=O)COC(=O)N[CH]O + [H]	94.5
C-O	[CH2]NC(=O)OCC(=O)OC + [OH]	93.4
C-H	COC(=O)[CH]OC(=O)NCO + [H]	92.7
C-C	CO[C]=O + [CH2]OC(=O)NCO	90.9
C-O	[CH3] + [O]C(=O)COC(=O)NCO	89.6
C-O	[CH2]C(=O)OC + [O]C(=O)NCO	84.4